Calculated conformers of CC(C)c1ccnc([N+](=O)[O-])n1 (isolated molecules, atoms numbered as in the SMILES, hydrogens last, machine-learned potential, ±0.1 kcal/mol)

conformer	shape	relative energy (kcal/mol)
1	C1-C2-C4-C5 13°; N7-C8-N9-O10 -64°	0.00
2	C1-C2-C4-C5 119°; N7-C8-N9-O10 180°	0.11